Computed deprotonation enthalpies (isolated molecules, 298.15 K, machine-learned potential, ±0.5 kcal/mol)

CCNC(=O)c1cccc(-c2ccccc2)c1

ion formed	atom	deprotonation enthalpy (kcal/mol)
CC[N-]C(=O)c1cccc(-c2ccccc2)c1	N	351.5

CCCOC(=O)CN=[N+]=[N-]

ion formed	atom	deprotonation enthalpy (kcal/mol)
CCCOC(=O)[CH-]N=[N+]=[N-]	C	357.6

C#CC(=O)C(=CC=C)CF

ion formed	atom	deprotonation enthalpy (kcal/mol)
[C-]#CC(=O)C(=CC=C)CF	C	355.3

CC(=O)OCC(=O)NCBr

ion formed	atom	deprotonation enthalpy (kcal/mol)
[CH2-]C(=O)OCC(=O)NCBr	C	351.5
CC(=O)O[CH-]C(=O)NCBr	C	356.6

CN(CC(C)(C)C)C(=O)Cc1ccccc1

ion formed	atom	deprotonation enthalpy (kcal/mol)
CN(CC(C)(C)C)C(=O)[CH-]c1ccccc1	C	356.6